**Calculated geometry (isolated molecules, Å, at the energy minimum)**

13
C3H7NOSi
O 1.46 -0.19 1.33
C 1.57 -0.72 0.25
H 0.58 -1.75 -1.42
Si -0.71 1.55 0.22
H -0.70 -1.15 1.13
H 2.56 -0.93 -0.19
C 0.39 -1.12 -0.56
N -0.86 -1.37 0.15
H 0.58 2.23 0.05
C -0.75 -0.13 -0.62
H -1.04 1.41 1.65
H -1.31 -0.18 -1.55
H -1.75 2.36 -0.44
SMILES: O=C[C@H]1N[C@H]1[SiH3]

10
C2H3BrN2O2
H 0.44 -0.23 -1.68
H 0.31 1.52 0.66
N 0.94 0.98 0.08
H 1.93 -0.91 0.34
C 0.18 0.01 -0.66
Br 0.18 -0.98 2.12
O -1.78 0.80 0.30
O -1.90 -0.80 -1.17
C 1.00 -0.40 0.50
N -1.29 0.01 -0.49
SMILES: O=[N+]([O-])[C@H]1N[C@H]1Br

17
C5H8N2O2
H 0.36 -0.46 -2.87
N 0.43 -0.73 1.07
O 1.76 2.42 2.07
H 0.14 -0.84 2.04
H -1.30 -2.00 -0.75
C -0.42 0.29 0.44
H -1.98 -1.22 -2.26
H -1.11 1.00 -1.49
C 0.95 0.61 0.92
N 1.02 1.45 2.12
H -1.21 0.69 1.05
O 0.33 1.14 3.08
H 0.98 -1.27 -1.35
C 0.17 -0.77 -1.85
C -1.22 -1.21 -1.49
H 1.79 0.79 0.27
C -0.71 0.12 -1.01
SMILES: O=[N+]([O-])[C@H]1N[C@@H]1C1CC1

14
C3H6N2O3
C -1.13 -1.33 -0.14
N 1.40 1.50 -0.68
O 0.81 2.56 -0.54
C -0.59 0.08 -0.17
O 2.40 1.32 -1.36
C 0.86 0.31 0.01
O -0.41 -2.15 0.74
H -0.20 1.56 1.19
H -1.11 0.80 -0.79
H -0.34 -1.66 1.57
N -0.05 0.56 1.10
H 1.59 -0.47 0.09
H -1.05 -1.78 -1.13
H -2.19 -1.29 0.13
SMILES: O=[N+]([O-])[C@H]1N[C@@H]1CO